Isomers (calculated, isolated molecules, 298.15 K, ±0.4 kcal/mol):

**C5H10O5S**

| isomer | enthalpy above the lowest of these (kcal/mol) |
| --- | --- |
| CS(=O)(=O)C[C@@H](O)CC(=O)O | 0.0 |
| CC(=O)O[C@@H](C)OS(C)(=O)=O | 0.6 |
| CC(=O)O[C@@H](O)CS(C)(=O)=O | 3.6 |
| CS(=O)(=O)[C@@H](CCO)C(=O)O | 5.6 |
| COC(=O)CCOS(C)(=O)=O | 9.9 |
| CC(=O)CC(O)(O)S(C)(=O)=O | 10.5 |
| C[S@@](=O)C[C@@H](O)[C@H](O)C(=O)O | 11.6 |
| CCOC(=O)[C@@H](O)S(C)(=O)=O | 15.4 |
| CC(=O)OCOCS(C)(=O)=O | 20.2 |
| COCC(=O)OCS(C)(=O)=O | 32.5 |
| COCOC(=O)OC[S@@](C)=O | 37.8 |
| CS(=O)(=O)COCOCC=O | 47.8 |

**C4H9N4P**

| isomer | enthalpy above the lowest of these (kcal/mol) |
| --- | --- |
| CP(C)n1ncnc1N | 0.0 |
| Cc1nnnn1P(C)C | 25.2 |